**Proton affinities (calculated, isolated molecules, 298.15 K, ±0.5 kcal/mol)**

N#CCC=CC(F)F

| ion formed | atom | proton affinity (kcal/mol) |
| --- | --- | --- |
| [NH+]#CCC=CC(F)F | N | 184.8 |

N#CCC=CCC#N

| ion formed | atom | proton affinity (kcal/mol) |
| --- | --- | --- |
| N#CCC=CCC#[NH+] | N | 186.0 |